**Calculated isomers (isolated molecules, 298.15 K)**

C8H7NO3 (±0.9 kJ/mol)

isomer: relative enthalpy (kJ/mol)
O=C[C@@H]1C(=O)N[C@@H]1c1ccco1: 10.5
O=C[C@@H]1C(=O)N[C@H]1c1ccco1: 0.0

C9H10O3 (±0.9 kJ/mol)

C#CC[C@@H](C=O)/C=C\CC(=O)O: 2.1
C#CC[C@@H](C=O)/C=C/CC(=O)O: 0.0

C15H28N2S (±3 kJ/mol)

C=C(S)[C@@H]1CC[C@@H](C)[C@H]2NCN[C@H](C(C)(C)C)[C@H]21: 36.1
CC(C)N(C1CCCCC1)[C@@H]1C[C@H]2NCC[C@H]2S1: 19.6
C[C@@H]1CC[C@@H](NC[C@H]2CC[C@@H]3CNC[C@@H]3C2)CS1: 0.0